Bonds broken and formed, calculated (isolated molecules, 298.15 K, bond dissociation enthalpies in kJ/mol, from a machine-learned potential, ±2 kJ/mol)

CCc1c[nH]c(OC)n1 + BrBr -> CCBr + COc1nc(Br)c[nH]1; broken C-C in CCc1c[nH]c(OC)n1 456, Br-Br in BrBr 192; formed C-Br in CCBr 296, C-Br in COc1nc(Br)c[nH]1 358; ΔH 648 - 654 = -6 kJ/mol